# Computed tautomeric equilibria (isolated molecules, 298.15 K, ±1.5 to 4 kJ/mol)

tautomer A: tautomer B, ΔH (A to B) (kJ/mol), ΔG (A to B) (kJ/mol)
OB(OCCCc1ccc2c(c1)CCC2)c1nnn[nH]1: OB(OCCCc1ccc2c(c1)CCC2)c1nn[nH]n1, 1.2, 1.2
CSCOC(O)C(N)=CN: CSCOC(=O)C(N)CN, -80.7, -82.4
CSCOC(O)=C(N)CN: CSCOC(=O)C(N)CN, -96.9, -98.1
CSCOC(O)C(=N)CN: CSCOC(=O)C(N)CN, -72.6, -72.8
CSCOC(O)C(N)C=N: CSCOC(=O)C(N)CN, -76.7, -78.7
OC(O)=CC=C(O)F: O=C(O)CCC(=O)F, -186.9, -187.6
O=C(F)CC=C(O)O: O=C(O)CCC(=O)F, -102.6, -104.7
O=C(O)CC=C(O)F: O=C(O)CCC(=O)F, -93.9, -96.2
C=C(O)c1cccc(NCCc2ccccc2)c1: CC(=O)c1cccc(NCCc2ccccc2)c1, -54.3, -56.0